Calculated conformers (gas phase, atoms numbered as in the SMILES, hydrogens last, machine-learned potential, ±0.004 eV)

CSC/C=C\C(C)C:

conformer: shape, ΔE (eV)
1: C1-S2-C3-C4 66°; S2-C3-C4-C5 -111°; C4-C5-C6-C7 127°, 0.000
2: C1-S2-C3-C4 -175°; S2-C3-C4-C5 -88°; C4-C5-C6-C7 -118°, 0.057
3: C1-S2-C3-C4 59°; S2-C3-C4-C5 78°; C4-C5-C6-C7 125°, 0.065
4: C1-S2-C3-C4 64°; S2-C3-C4-C5 -128°; C4-C5-C6-C7 -62°, 0.156

O=C(N[C@H]1CCC[C@H]2CCCCC[C@H]21)c1cccc2ccncc12:

1: O1-C2-N3-C4 -5°; C2-N3-C4-C5 162°; O1-C2-C15-C16 -133°; N3 on C4 equatorial; C9 on C8 equatorial; C13 on C14 axial, 0.000
2: O1-C2-N3-C4 0°; C2-N3-C4-C5 157°; O1-C2-C15-C16 131°; N3 on C4 equatorial; C9 on C8 equatorial; C13 on C14 axial, 0.003
3: O1-C2-N3-C4 5°; C2-N3-C4-C5 95°; O1-C2-C15-C16 134°; N3 on C4 equatorial; C9 on C8 equatorial; C13 on C14 axial, 0.111
4: O1-C2-N3-C4 -3°; C2-N3-C4-C5 154°; O1-C2-C15-C16 41°; N3 on C4 equatorial; C9 on C8 equatorial; C13 on C14 axial, 0.113
5: O1-C2-N3-C4 3°; C2-N3-C4-C5 -35°; O1-C2-C15-C16 54°; N3 on C4 equatorial; C9 on C8 equatorial; C13 on C14 axial, 0.166

O=C(N[C@H]1CCC[C@H]2CCCCC[C@@H]21)c1cccc2ccncc12:

1: O1-C2-N3-C4 1°; C2-N3-C4-C5 116°; O1-C2-C15-C16 -46°; N3 on C4 equatorial; C9 on C8 equatorial; C13 on C14 equatorial, 0.000
2: O1-C2-N3-C4 4°; C2-N3-C4-C5 84°; O1-C2-C15-C16 -133°; N3 on C4 equatorial; C9 on C8 equatorial; C13 on C14 equatorial, 0.021
3: O1-C2-N3-C4 6°; C2-N3-C4-C5 113°; O1-C2-C15-C16 45°; N3 on C4 equatorial; C9 on C8 equatorial; C13 on C14 equatorial, 0.025
4: O1-C2-N3-C4 2°; C2-N3-C4-C5 -68°; O1-C2-C15-C16 133°; N3 on C4 equatorial; C9 on C8 equatorial; C13 on C14 equatorial, 0.046
5: O1-C2-N3-C4 164°; C2-N3-C4-C5 137°; O1-C2-C15-C16 -61°; N3 on C4 equatorial; C9 on C8 equatorial; C13 on C14 equatorial, 0.100

C#CCCC[C@H](Br)c1cccs1:

1: C2-C3-C4-C5 54°; C3-C4-C5-C6 57°; C4-C5-C6-Br7 -179°; C5-C6-C8-C9 -129°, 0.000
2: C2-C3-C4-C5 -64°; C3-C4-C5-C6 178°; C4-C5-C6-Br7 -175°; C5-C6-C8-C9 -129°, 0.006
3: C2-C3-C4-C5 63°; C3-C4-C5-C6 -180°; C4-C5-C6-Br7 -174°; C5-C6-C8-C9 -129°, 0.010
4: C2-C3-C4-C5 61°; C3-C4-C5-C6 -177°; C4-C5-C6-Br7 -64°; C5-C6-C8-C9 -133°, 0.014
5: C2-C3-C4-C5 -178°; C3-C4-C5-C6 180°; C4-C5-C6-Br7 -174°; C5-C6-C8-C9 -130°, 0.020

CO/C(CNC(C)=O)=N/CP(C)C:

1: C1-O2-C3-C4 178°; O2-C3-C4-N5 -99°; C3-C4-N5-C6 -108°; C4-N5-C6-C7 173°; C3-N9-C10-P11 -99°, 0.000
2: C1-O2-C3-C4 177°; O2-C3-C4-N5 -71°; C3-C4-N5-C6 -98°; C4-N5-C6-C7 171°; C3-N9-C10-P11 -125°, 0.040
3: C1-O2-C3-C4 178°; O2-C3-C4-N5 -68°; C3-C4-N5-C6 -92°; C4-N5-C6-C7 175°; C3-N9-C10-P11 82°, 0.054
4: C1-O2-C3-C4 178°; O2-C3-C4-N5 -104°; C3-C4-N5-C6 142°; C4-N5-C6-C7 -179°; C3-N9-C10-P11 -94°, 0.070
5: C1-O2-C3-C4 179°; O2-C3-C4-N5 23°; C3-C4-N5-C6 86°; C4-N5-C6-C7 -172°; C3-N9-C10-P11 -171°, 0.148

CO/C(CNC(C)=O)=N\CP(C)C:

1: C1-O2-C3-C4 -8°; O2-C3-C4-N5 179°; C3-C4-N5-C6 172°; C4-N5-C6-C7 -175°; C3-N9-C10-P11 -100°, 0.000
2: C1-O2-C3-C4 10°; O2-C3-C4-N5 179°; C3-C4-N5-C6 180°; C4-N5-C6-C7 -180°; C3-N9-C10-P11 85°, 0.038
3: C1-O2-C3-C4 -1°; O2-C3-C4-N5 180°; C3-C4-N5-C6 179°; C4-N5-C6-C7 -179°; C3-N9-C10-P11 180°, 0.061